Proton affinities (calculated, isolated molecules, 298.15 K, ±2 kJ/mol)

C#CCc1cccnc1C=O:

ion formed,atom,proton affinity (kJ/mol)
C#CCc1ccc[nH+]c1C=O,N,918
C#CCc1cccnc1C=[OH+],O,851

3-ethynylpyridine (C#Cc1cccnc1):

ion formed,atom,proton affinity (kJ/mol)
C#Cc1ccc[nH+]c1,N,922

C#Cc1cccnc1-c1ccncc1:

ion formed,atom,proton affinity (kJ/mol)
C#Cc1cccnc1-c1cc[nH+]cc1,N,962
C#Cc1ccc[nH+]c1-c1ccncc1,N,927

C#Cc1cccnc1B(O)O:

ion formed,atom,proton affinity (kJ/mol)
C#Cc1ccc[nH+]c1B(O)O,N,941
C#Cc1cccnc1B(O)[OH2+],O,802